Conformers (calculated, gas phase, atoms numbered as in the SMILES, hydrogens last, ±0.1 kcal/mol)

O=C(Nc1ccccc1)N[C@H]1CC[C@H]2S[C@@H]3CCCC[C@H]3[C@@H]21:

conformer	shape	ΔE (kcal/mol)
1	O1-C2-N3-C4 174°; C2-N3-C4-C5 -126°; O1-C2-N10-C11 -6°; C2-N10-C11-C12 150°; S15 on C16 equatorial; C22 on C21 equatorial	0.00
2	O1-C2-N3-C4 -2°; C2-N3-C4-C5 16°; O1-C2-N10-C11 -10°; C2-N10-C11-C12 151°; S15 on C16 equatorial; C22 on C21 equatorial	0.43
3	O1-C2-N3-C4 0°; C2-N3-C4-C5 179°; O1-C2-N10-C11 -10°; C2-N10-C11-C12 150°; S15 on C16 equatorial; C22 on C21 equatorial	0.43
4	O1-C2-N3-C4 -1°; C2-N3-C4-C5 -6°; O1-C2-N10-C11 9°; C2-N10-C11-C12 -64°; S15 on C16 equatorial; C22 on C21 equatorial	2.00
5	O1-C2-N3-C4 2°; C2-N3-C4-C5 -20°; O1-C2-N10-C11 9°; C2-N10-C11-C12 -65°; S15 on C16 equatorial; C22 on C21 equatorial	2.02

O=C(Nc1ccccc1)N[C@H]1CC[C@H]2S[C@@H]3CCCC[C@@H]3[C@H]21:

conformer	shape	ΔE (kcal/mol)
1	O1-C2-N3-C4 -172°; C2-N3-C4-C5 127°; O1-C2-N10-C11 -4°; C2-N10-C11-C12 159°; S15 on C16 axial; C22 on C21 equatorial	0.00
2	O1-C2-N3-C4 2°; C2-N3-C4-C5 -8°; O1-C2-N10-C11 14°; C2-N10-C11-C12 80°; S15 on C16 axial; C22 on C21 equatorial	1.89
3	O1-C2-N3-C4 -14°; C2-N3-C4-C5 14°; O1-C2-N10-C11 153°; C2-N10-C11-C12 171°; S15 on C16 axial; C22 on C21 equatorial	2.92
4	O1-C2-N3-C4 -8°; C2-N3-C4-C5 -170°; O1-C2-N10-C11 156°; C2-N10-C11-C12 169°; S15 on C16 axial; C22 on C21 equatorial	2.93
5	O1-C2-N3-C4 -2°; C2-N3-C4-C5 -170°; O1-C2-N10-C11 -11°; C2-N10-C11-C12 152°	4.81

O=C(Nc1ccccc1)N[C@H]1CC[C@@H]2S[C@H]3CCCC[C@H]3[C@H]12:

conformer	shape	ΔE (kcal/mol)
1	O1-C2-N3-C4 2°; C2-N3-C4-C5 -180°; O1-C2-N10-C11 -10°; C2-N10-C11-C12 177°; S15 on C16 equatorial; C22 on C21 axial	0.00
2	O1-C2-N3-C4 2°; C2-N3-C4-C5 -179°; O1-C2-N10-C11 -10°; C2-N10-C11-C12 179°; S15 on C16 axial; C22 on C21 equatorial	0.26
3	O1-C2-N3-C4 173°; C2-N3-C4-C5 -126°; O1-C2-N10-C11 -7°; C2-N10-C11-C12 79°; S15 on C16 axial; C22 on C21 equatorial	0.95
4	O1-C2-N3-C4 -173°; C2-N3-C4-C5 -56°; O1-C2-N10-C11 8°; C2-N10-C11-C12 74°; S15 on C16 equatorial; C22 on C21 axial	1.00
5	O1-C2-N3-C4 174°; C2-N3-C4-C5 -124°; O1-C2-N10-C11 -2°; C2-N10-C11-C12 -80°; S15 on C16 equatorial; C22 on C21 axial	2.96

C=CCC(=O)c1ccc[nH]1:

conformer	shape	ΔE (kcal/mol)
1	C1-C2-C3-C4 -121°; C2-C3-C4-O5 -85°; C3-C4-C6-C7 2°	0.00
2	C1-C2-C3-C4 -130°; C2-C3-C4-O5 -9°; C3-C4-C6-C7 0°	0.07
3	C1-C2-C3-C4 114°; C2-C3-C4-O5 -101°; C3-C4-C6-C7 4°	0.25
4	C1-C2-C3-C4 6°; C2-C3-C4-O5 -96°; C3-C4-C6-C7 0°	0.87

C=CCN[C@H](O)C(=O)O:

conformer	shape	ΔE (kcal/mol)
1	C1-C2-C3-N4 121°; C2-C3-N4-C5 -73°; C3-N4-C5-O6 -70°; N4-C5-O6-H17 -138°; N4-C5-C7-O8 146°; hydrogen bond O6-H···O8 2.10 Å; hydrogen bond O9-H···N4 2.06 Å	0.00
2	C1-C2-C3-N4 -121°; C2-C3-N4-C5 -178°; C3-N4-C5-O6 -69°; N4-C5-O6-H17 -139°; N4-C5-C7-O8 147°; hydrogen bond O6-H···O8 2.10 Å; hydrogen bond O9-H···N4 2.05 Å	0.11
3	C1-C2-C3-N4 -117°; C2-C3-N4-C5 -88°; C3-N4-C5-O6 47°; N4-C5-O6-H17 -139°; N4-C5-C7-O8 146°; hydrogen bond O6-H···O8 2.08 Å; hydrogen bond O9-H···N4 2.06 Å	0.62
4	C1-C2-C3-N4 -9°; C2-C3-N4-C5 178°; C3-N4-C5-O6 55°; N4-C5-O6-H17 -109°; N4-C5-C7-O8 114°; hydrogen bond O6-H···O8 2.07 Å	2.14
5	C1-C2-C3-N4 -126°; C2-C3-N4-C5 87°; C3-N4-C5-O6 57°; N4-C5-O6-H17 -119°; N4-C5-C7-O8 122°; hydrogen bond O6-H···O8 2.03 Å	2.27

O=[N+]([O-])OCCC(F)F:

conformer	shape	ΔE (kcal/mol)
1	O1-N2-O4-C5 1°; N2-O4-C5-C6 180°; O4-C5-C6-C7 -64°; C5-C6-C7-F8 -177°	0.00
2	O1-N2-O4-C5 4°; N2-O4-C5-C6 80°; O4-C5-C6-C7 61°; C5-C6-C7-F8 62°	0.20
3	O1-N2-O4-C5 -180°; N2-O4-C5-C6 180°; O4-C5-C6-C7 -179°; C5-C6-C7-F8 -59°	0.75
4	O1-N2-O4-C5 -178°; N2-O4-C5-C6 79°; O4-C5-C6-C7 174°; C5-C6-C7-F8 -59°	0.76
5	O1-N2-O4-C5 -176°; N2-O4-C5-C6 79°; O4-C5-C6-C7 170°; C5-C6-C7-F8 60°	1.48